Reaction thermochemistry (computed, gas phase, 298.15 K, ±0.6 kcal/mol):

reaction	type	ΔH (kcal/mol)	Gibbs energy of reaction (kcal/mol)	log10 K
CCC#CCC(=O)O + CO (methanol) = CCC#CCC(=O)OC + O (water)	esterification with methanol	-4.9	-3.6	2.6
CCC#CCC(=O)O + C (methane) = C#CCC (ethylacetylene) + CCC(=O)O (propionic acid)	exchange of groups with methane	3.0	1.5	-1.1
CCC#CCC(=O)O + CN (methylamine) = CCC#CCC(=O)NC + O (water)	condensation of the acid with methylamine	-9.7	-8.9	6.5
CCC#CCC(=O)O = CC#CCC + O=C=O (carbon dioxide)	loss of carbon dioxide	-9.9	-20.5	15.1
CCC#CCC(=O)O + ClCl (chlorine) = O=C(O)CC#CCCCl + Cl (hydrogen chloride)	chlorination of a saturated carbon	-28.4	-27.8	20.4
CCC#CCC(=O)O + [H][H] (hydrogen) = CCC=CCC(=O)O	hydrogenation of the C#C bond to C=C	-40.6	-31.2	22.9
CCC#CCC(=O)O + C (methane) = CC#CCC + CC(=O)O (acetic acid)	exchange of groups with methane	-0.8	-3.5	2.5
CCC#CCC(=O)O + ClCl (chlorine) = CC(Cl)C#CCC(=O)O + Cl (hydrogen chloride)	chlorination of a saturated carbon	-27.6	-26.7	19.6